Conformers (calculated, gas phase, atoms numbered as in the SMILES, hydrogens last, ±0.1 kcal/mol)

CCO[C@@H]1CN[C@]2(S(C)(=O)=O)[C@@H](OC)SCC[C@H]2[C@H]1O:

{"conformer": "1", "shape": "C1-C2-O3-C4 -168°; C2-O3-C4-C5 -60°; N6-C7-S8-C9 -139°; C7-C12-O13-C14 -156°; C18-C19-O20-H43 38°; O3 on C4 axial; S8 on C7 axial; C12 on C7 equatorial; C17 on C18 equatorial; O20 on C19 axial; N6 on C7 equatorial; S8 on C7 axial; O13 on C12 equatorial; C19 on C18 equatorial; hydrogen bond O20-H···O10 1.75 Å", "delta_e_kcal_per_mol": 0.00}
{"conformer": "2", "shape": "C1-C2-O3-C4 -174°; C2-O3-C4-C5 -149°; N6-C7-S8-C9 -138°; C7-C12-O13-C14 -154°; C18-C19-O20-H43 39°; O3 on C4 axial; S8 on C7 axial; C12 on C7 equatorial; C17 on C18 equatorial; O20 on C19 axial; N6 on C7 equatorial; S8 on C7 axial; O13 on C12 equatorial; C19 on C18 equatorial; hydrogen bond O20-H···O10 1.74 Å", "delta_e_kcal_per_mol": 0.67}
{"conformer": "3", "shape": "C1-C2-O3-C4 -83°; C2-O3-C4-C5 -86°; N6-C7-S8-C9 -69°; C7-C12-O13-C14 -153°; C18-C19-O20-H43 60°; O3 on C4 axial; S8 on C7 axial; C12 on C7 equatorial; C17 on C18 equatorial; O20 on C19 axial; N6 on C7 equatorial; S8 on C7 axial; O13 on C12 equatorial; C19 on C18 equatorial; hydrogen bond O20-H···O11 1.84 Å", "delta_e_kcal_per_mol": 2.69}
{"conformer": "4", "shape": "C1-C2-O3-C4 179°; C2-O3-C4-C5 -169°; N6-C7-S8-C9 -50°; C7-C12-O13-C14 -161°; C18-C19-O20-H43 67°; hydrogen bond O20-H···O10 1.84 Å", "delta_e_kcal_per_mol": 3.22}
{"conformer": "5", "shape": "C1-C2-O3-C4 -80°; C2-O3-C4-C5 -100°; N6-C7-S8-C9 -124°; C7-C12-O13-C14 -150°; C18-C19-O20-H43 62°; hydrogen bond O20-H···O11 1.87 Å", "delta_e_kcal_per_mol": 3.70}

CCO[C@@H]1CN[C@@H]2[C@@H]1CCCN[C@H]2[C@@H](Nc1ncc[nH]1)SC:

{"conformer": "1", "shape": "C1-C2-O3-C4 70°; C2-O3-C4-C5 -104°; N12-C13-C14-N15 59°; C13-C14-N15-C16 -116°; C14-N15-C16-N17 -133°; hydrogen bond N20-H···N12 2.28 Å", "delta_e_kcal_per_mol": 0.00}
{"conformer": "2", "shape": "C1-C2-O3-C4 -175°; C2-O3-C4-C5 -71°; N12-C13-C14-N15 -43°; C13-C14-N15-C16 -60°; C14-N15-C16-N17 -108°; hydrogen bond N20-H···N12 2.12 Å", "delta_e_kcal_per_mol": 0.54}
{"conformer": "3", "shape": "C1-C2-O3-C4 180°; C2-O3-C4-C5 -76°; N12-C13-C14-N15 -79°; C13-C14-N15-C16 84°; C14-N15-C16-N17 127°; hydrogen bond N20-H···N12 2.00 Å", "delta_e_kcal_per_mol": 0.90}
{"conformer": "4", "shape": "C1-C2-O3-C4 -178°; C2-O3-C4-C5 -155°; N12-C13-C14-N15 81°; C13-C14-N15-C16 -162°; C14-N15-C16-N17 20°; hydrogen bond N15-H···N6 2.29 Å", "delta_e_kcal_per_mol": 1.03}
{"conformer": "5", "shape": "C1-C2-O3-C4 -83°; C2-O3-C4-C5 -81°; N12-C13-C14-N15 176°; C13-C14-N15-C16 -124°; C14-N15-C16-N17 -21°; hydrogen bond N15-H···N6 2.19 Å", "delta_e_kcal_per_mol": 2.09}

CCO[C@@H]1CN[C@H]2[C@@H]1CCCN[C@@H]2[C@H](Nc1ncc[nH]1)SC:

{"conformer": "1", "shape": "C1-C2-O3-C4 -180°; C2-O3-C4-C5 -85°; N12-C13-C14-N15 76°; C13-C14-N15-C16 64°; C14-N15-C16-N17 -144°", "delta_e_kcal_per_mol": 0.00}
{"conformer": "2", "shape": "C1-C2-O3-C4 179°; C2-O3-C4-C5 -170°; N12-C13-C14-N15 -115°; C13-C14-N15-C16 75°; C14-N15-C16-N17 -2°; hydrogen bond N15-H···N6 2.30 Å", "delta_e_kcal_per_mol": 1.64}
{"conformer": "3", "shape": "C1-C2-O3-C4 -180°; C2-O3-C4-C5 -167°; N12-C13-C14-N15 -147°; C13-C14-N15-C16 91°; C14-N15-C16-N17 7°; hydrogen bond N15-H···N6 2.21 Å", "delta_e_kcal_per_mol": 1.89}
{"conformer": "4", "shape": "C1-C2-O3-C4 -179°; C2-O3-C4-C5 -170°; N12-C13-C14-N15 -65°; C13-C14-N15-C16 107°; C14-N15-C16-N17 135°; hydrogen bond N20-H···N12 2.10 Å", "delta_e_kcal_per_mol": 4.38}
{"conformer": "5", "shape": "C1-C2-O3-C4 -177°; C2-O3-C4-C5 -70°; N12-C13-C14-N15 172°; C13-C14-N15-C16 179°; C14-N15-C16-N17 138°", "delta_e_kcal_per_mol": 5.74}

CCO[C@@H]1CN[C@@H]2C[C@@H](C)[C@@H](N)S[C@H]21:

{"conformer": "1", "shape": "C1-C2-O3-C4 176°; C2-O3-C4-C5 -176°; C9-C11-N12-H32 68°; N6 on C7 equatorial; C10 on C9 axial; N12 on C11 equatorial; C4 on C14 equatorial", "delta_e_kcal_per_mol": 0.00}
{"conformer": "2", "shape": "C1-C2-O3-C4 68°; C2-O3-C4-C5 178°; C9-C11-N12-H32 68°; N6 on C7 equatorial; C10 on C9 axial; N12 on C11 equatorial; C4 on C14 equatorial", "delta_e_kcal_per_mol": 1.05}
{"conformer": "3", "shape": "C1-C2-O3-C4 -103°; C2-O3-C4-C5 -172°; C9-C11-N12-H32 67°; N6 on C7 equatorial; C10 on C9 axial; N12 on C11 equatorial; C4 on C14 equatorial", "delta_e_kcal_per_mol": 1.63}
{"conformer": "4", "shape": "C1-C2-O3-C4 66°; C2-O3-C4-C5 178°; C9-C11-N12-H32 -174°; N6 on C7 equatorial; C10 on C9 axial; N12 on C11 equatorial; C4 on C14 equatorial", "delta_e_kcal_per_mol": 1.96}
{"conformer": "5", "shape": "C1-C2-O3-C4 177°; C2-O3-C4-C5 -176°; C9-C11-N12-H32 -174°", "delta_e_kcal_per_mol": 2.37}

CCO[C@@H]1CN[C@@H]2C[C@H](C)[C@H](N)S[C@H]21:

{"conformer": "1", "shape": "C1-C2-O3-C4 172°; C2-O3-C4-C5 -173°; C9-C11-N12-H32 -62°; N6 on C7 equatorial; C10 on C9 equatorial; N12 on C11 axial; C4 on C14 equatorial", "delta_e_kcal_per_mol": 0.00}
{"conformer": "2", "shape": "C1-C2-O3-C4 67°; C2-O3-C4-C5 177°; C9-C11-N12-H32 -179°; N6 on C7 equatorial; C10 on C9 equatorial; N12 on C11 axial; C4 on C14 equatorial", "delta_e_kcal_per_mol": 0.52}
{"conformer": "3", "shape": "C1-C2-O3-C4 66°; C2-O3-C4-C5 179°; C9-C11-N12-H32 -64°; N6 on C7 equatorial; C10 on C9 equatorial; N12 on C11 axial; C4 on C14 equatorial", "delta_e_kcal_per_mol": 1.07}
{"conformer": "4", "shape": "C1-C2-O3-C4 -179°; C2-O3-C4-C5 -75°; C9-C11-N12-H32 -175°; N6 on C7 equatorial; C10 on C9 equatorial; N12 on C11 axial; C4 on C14 equatorial", "delta_e_kcal_per_mol": 1.36}
{"conformer": "5", "shape": "C1-C2-O3-C4 -106°; C2-O3-C4-C5 -173°; C9-C11-N12-H32 -63°; N6 on C7 equatorial; C10 on C9 equatorial; N12 on C11 axial; C4 on C14 equatorial", "delta_e_kcal_per_mol": 1.45}

CCO[C@@H]1CN[C@@H]2CCC[C@H]2C1:

{"conformer": "1", "shape": "C1-C2-O3-C4 175°; C2-O3-C4-C5 -167°; O3 on C4 axial; C8 on C7 equatorial; C10 on C11 equatorial", "delta_e_kcal_per_mol": 0.00}
{"conformer": "2", "shape": "C1-C2-O3-C4 -178°; C2-O3-C4-C5 -81°; O3 on C4 axial; C8 on C7 equatorial; C10 on C11 equatorial", "delta_e_kcal_per_mol": 0.21}
{"conformer": "3", "shape": "C1-C2-O3-C4 -170°; C2-O3-C4-C5 -59°; O3 on C4 axial; C8 on C7 equatorial; C10 on C11 equatorial", "delta_e_kcal_per_mol": 1.04}
{"conformer": "4", "shape": "C1-C2-O3-C4 84°; C2-O3-C4-C5 -155°; O3 on C4 axial; C8 on C7 equatorial; C10 on C11 equatorial", "delta_e_kcal_per_mol": 1.23}
{"conformer": "5", "shape": "C1-C2-O3-C4 -85°; C2-O3-C4-C5 -88°; O3 on C4 axial; C8 on C7 equatorial; C10 on C11 equatorial", "delta_e_kcal_per_mol": 1.25}